Calculated reaction enthalpies from bond strengths (gas phase, 298.15 K, bond dissociation enthalpies in kJ/mol, machine-learned potential, ±2 kJ/mol)

COC(=O)c1ccc(SC)nn1 + chlorine (ClCl) -> CSc1ccc(Cl)nn1 + COC(=O)Cl; broken C-C in COC(=O)c1ccc(SC)nn1 425.2, Cl-Cl in chlorine (ClCl) 242.0; formed C-Cl in CSc1ccc(Cl)nn1 388.5, C-Cl in COC(=O)Cl 359.7; ΔH 667.2 - 748.2 = -81.0 kJ/mol

C=CCCC[N+](C)(C)[O-] + water (O) -> allyl alcohol (C=CCO) + CC[N+](C)(C)[O-]; broken C-C in C=CCCC[N+](C)(C)[O-] 311.5, O-H in water (O) 496.4; formed C-O in allyl alcohol (C=CCO) 331.2, C-H in CC[N+](C)(C)[O-] 425.1; ΔH 807.9 - 756.3 = 51.6 kJ/mol

C=COCC=Cc1ccc(C)cc1 + chlorine (ClCl) -> hydrogen chloride (Cl) + C=COCC=Cc1ccc(C)c(Cl)c1; broken H-C in C=COCC=Cc1ccc(C)cc1 470.9, Cl-Cl in chlorine (ClCl) 242.0; formed H-Cl in hydrogen chloride (Cl) 431.1, C-Cl in C=COCC=Cc1ccc(C)c(Cl)c1 408.4; ΔH 712.9 - 839.5 = -126.6 kJ/mol